**Reaction thermochemistry, calculated (gas phase, 298.15 K, machine-learned potential, ±3 kJ/mol)**

reaction: type | ΔH (kJ/mol) | Gibbs energy of reaction (kJ/mol) | log10 K
NC1CSC(N)C1 + hydrogen peroxide, OO -> NC1CC(N)S(=O)C1 + water, O: oxidation of the sulfur atom with hydrogen peroxide | -222 | -216 | 37.9
NC1CSC(N)C1 + chlorine, ClCl -> NC1CSC(N)C1Cl + hydrogen chloride, Cl: chlorination of a saturated carbon | -128 | -124 | 21.7
O=C(NC(Br)c1ccccc1)c1ccccc1 + chlorine, ClCl -> O=C(NC(Br)c1cccc(Cl)c1)c1ccccc1 + hydrogen chloride, Cl: chlorination of the aromatic ring | -121 | -118 | 20.6
O=C(NC(Br)c1ccccc1)c1ccccc1 + ammonia, N -> NC(NC(=O)c1ccccc1)c1ccccc1 + hydrogen bromide, Br: exchange of bromine for amino | 2 | 6 | -1.1
CS(=O)(=O)N1CCC(Br)C1 + chlorine, ClCl -> CS(=O)(=O)N1CCC(Cl)(Br)C1 + hydrogen chloride, Cl: chlorination of a saturated carbon | -110 | -107 | 18.8
CS(=O)(=O)N1CCC(Br)C1 + chlorine, ClCl -> CS(=O)(=O)N1CC(Cl)C(Br)C1 + hydrogen chloride, Cl: chlorination of a saturated carbon | -119 | -116 | 20.3
CCC=CCN[N+](=O)[O-] + methane, C -> 1-butene, C=CCC + CCN[N+](=O)[O-]: exchange of groups with methane | 18 | 10 | -1.8
CCC=CCN[N+](=O)[O-] + hydrogen chloride, Cl -> CCC(Cl)CCN[N+](=O)[O-]: addition of hydrogen chloride to the C=C bond | -65 | -18 | 3.2
COC(=O)C(NC(=O)c1ccccc1)C(C)(C)C + water, O -> COC(=O)C(N)C(C)(C)C + benzoic acid, O=C(O)c1ccccc1: hydrolysis of the C(=O)-N bond | 24 | 15 | -2.6
COC(=O)C(NC(=O)c1ccccc1)C(C)(C)C + nitric acid, O[N+](=O)[O-] -> COC(=O)C(NC(=O)c1cccc([N+](=O)[O-])c1)C(C)(C)C + water, O: nitration of the aromatic ring with nitric acid | -126 | -118 | 20.7
OCOCc1cccc2c1CCSC2 + chlorine, ClCl -> OCOCc1cc(Cl)cc2c1CCSC2 + hydrogen chloride, Cl: chlorination of the aromatic ring | -120 | -118 | 20.7
OCOCc1cccc2c1CCSC2 + nitric acid, O[N+](=O)[O-] -> O=[N+]([O-])c1ccc2c(c1COCO)CCSC2 + water, O: nitration of the aromatic ring with nitric acid | -113 | -105 | 18.4
CCC1CCC(C(=O)OC)CC1 + chlorine, ClCl -> COC(=O)C1CCC(C(C)Cl)CC1 + hydrogen chloride, Cl: chlorination of a saturated carbon | -132 | -128 | 22.4
CCC1CCC(C(=O)OC)CC1 + water, O -> CCC1CCC(C(=O)O)CC1 + methanol, CO: hydrolysis of the C(=O)-O bond | 20 | 15 | -2.6
NC(=O)n1cc(Br)nn1 + nitric acid, O[N+](=O)[O-] -> NC(=O)n1nnc(Br)c1[N+](=O)[O-] + water, O: nitration of the aromatic ring with nitric acid | -50 | -46 | 8.0
NC(=O)n1cc(Br)nn1 + chlorine, ClCl -> NC(=O)n1nnc(Br)c1Cl + hydrogen chloride, Cl: chlorination of the aromatic ring | -87 | -85 | 14.9